Tautomeric equilibria, calculated (isolated molecules, 298.15 K, from a machine-learned potential, ±0.4 kcal/mol):

tautomer A: tautomer B | ΔH (A to B) (kcal/mol) | ΔG (A to B) (kcal/mol)
O=CCC(=O)F: O=C(F)C=CO | -3.9 | -2.1
O=CCC(=O)F: O=CC=C(O)F | 16.5 | 17.4
O=CCC(=O)Oc1ccccc1: O=C(C=CO)Oc1ccccc1 | 3.1 | 3.4
O=CCC(=O)Oc1ccccc1: O=CC=C(O)Oc1ccccc1 | 4.5 | 5.8